Heats of reaction, calculated (gas phase, 298.15 K, machine-learned potential, ±0.8 kcal/mol)

reaction: heat of reaction (kcal/mol); Gibbs energy of reaction (kcal/mol); log10 K
CN(C=O)COc1ccccc1 + nitric acid, O[N+](=O)[O-] ⇌ CN(C=O)COc1ccc([N+](=O)[O-])cc1 + water, O: -31.4; -29.9; 21.9
CN(C=O)COc1ccccc1 + nitric acid, O[N+](=O)[O-] ⇌ CN(C=O)COc1ccccc1[N+](=O)[O-] + water, O: -26.3; -24.8; 18.2
CN(C=O)COc1ccccc1 + chlorine, ClCl ⇌ CN(C=O)C(Cl)Oc1ccccc1 + hydrogen chloride, Cl: -29.5; -29.3; 21.5
CN(C=O)COc1ccccc1 + water, O ⇌ CNCOc1ccccc1 + formic acid, O=CO: 7.4; 5.8; -4.2